Enthalpies of homolysis (computed, isolated molecules, 298.15 K, from a machine-learned potential, ±0.5 kcal/mol)

**O=Cc1coc(F)n1**

| bond | radicals formed | enthalpy of homolysis (kcal/mol) |
| --- | --- | --- |
| C-C | formyl radical ([CH]=O) + Fc1n[c]co1 | 104.3 |
| C-F | O=Cc1co[c]n1 + fluorine atom ([F]) | 131.2 |
| C-H | O=[C]c1coc(F)n1 + hydrogen atom ([H]) | 92.2 |
| C-H | O=Cc1[c]oc(F)n1 + hydrogen atom ([H]) | 123.4 |

**N#CCC(=O)C=CCC(=O)O**

| bond | radicals formed | enthalpy of homolysis (kcal/mol) |
| --- | --- | --- |
| C-C | [C]#N + [CH2]C(=O)C=CCC(=O)O | 112.4 |
| C-C | [CH2]C#N + O=[C]C=CCC(=O)O | 74.7 |
| C-C | N#CC[C]=O + [CH]=CCC(=O)O | 99.0 |
| C-C | [CH]=CC(=O)CC#N + [CH2]C(=O)O | 97.5 |
| C-C | [CH2]C=CC(=O)CC#N + O=[C]O | 73.9 |
| C-O | N#CCC(=O)C=CC[C]=O + hydroxyl radical ([OH]) | 109.8 |
| C-H | N#C[CH]C(=O)C=CCC(=O)O + hydrogen atom ([H]) | 90.8 |
| C-H | N#CCC(=O)[C]=CCC(=O)O + hydrogen atom ([H]) | 109.9 |
| C-H | N#CCC(=O)C=[C]CC(=O)O + hydrogen atom ([H]) | 109.0 |
| C-H | N#CCC(=O)C=C[CH]C(=O)O + hydrogen atom ([H]) | 81.8 |
| O-H | N#CCC(=O)C=CCC([O])=O + hydrogen atom ([H]) | 111.1 |